# Geometry of CC(C)c1nncnc1CS[C@@H]1CCO[C@@H]2NCC[C@]21O, C14H22N4O2S (computed, gas phase, Å, at the energy minimum)

Rotational constants (GHz): 0.560, 0.183, 0.154

43
CC(C)c1nncnc1CS[C@@H]1CCO[C@@H]2NCC[C@]21O
H -2.2280 -1.5915 -2.6200
C -1.6664 0.9264 1.3920
H -1.1706 1.9642 -2.1128
C 0.9360 0.7129 1.7113
H 2.8900 0.2084 2.4833
H 0.8943 1.6376 2.2962
H -2.5830 -0.8636 3.9570
S 1.4737 1.3213 0.0894
N 3.0627 0.3521 -2.8460
C -0.6582 -0.1228 -2.4170
H -0.5460 -0.3024 -1.3491
C -1.5750 1.0828 -2.6109
H -0.6121 -2.2432 -2.9035
N -2.1160 -0.7418 3.0707
N 0.7332 0.4428 -4.2965
C -0.7710 -0.2500 3.2089
C 0.7044 0.1558 -2.9995
C 2.9930 0.6412 -4.1504
C 1.9396 -0.2051 -0.7917
H -1.3771 -1.2279 -4.1301
H 1.4341 0.1832 4.4450
H 2.9521 -0.4960 -0.5255
H -3.4871 -0.3052 1.5268
H -3.3805 0.9603 2.7497
H -2.5606 0.8722 -2.1941
H -1.6874 1.3052 -3.6709
C -0.4467 0.0919 1.7522
O 0.0895 -1.2134 3.7392
N 1.8985 0.6964 -4.8938
H 2.0423 -1.4591 4.1791
H -1.8365 0.9371 0.3193
C 1.9097 -0.2588 2.3817
C 1.9033 0.1031 -2.2560
H 3.9215 0.8517 -4.6618
H -1.0147 -1.7247 1.4614
H 1.2316 -0.9849 -0.5255
C 1.4110 -0.6776 3.7647
H -0.6945 0.6704 3.8175
H -1.5363 1.9555 1.7283
H 2.0170 -1.1476 1.7622
C -1.2537 -1.3755 -3.0581
O -0.4332 -1.1097 0.9940
C -2.8027 0.2281 2.1832